## Computed electron affinities of radicals (isolated molecules, 298.15 K, from a machine-learned potential, ±3 kJ/mol)

radical: anion; electron affinity (kJ/mol)
- [CH2]S(=O)(=O)NC(=S)NOc1ccccc1: [CH2-]S(=O)(=O)NC(=S)NOc1ccccc1; 306.9
- CS(=O)(=O)[N]C(=S)NOc1ccccc1: CS(=O)(=O)[N-]C(=S)NOc1ccccc1; 362.6
- CS(=O)(=O)NC(=S)[N]Oc1ccccc1: CS(=O)(=O)NC(=S)[N-]Oc1ccccc1; 317.4